Calculated geometry (isolated molecules, Å, at the energy minimum)

47
C16H23N5O3
C 1.772 -0.066 -0.057
C 2.980 0.562 -0.751
H 0.822 2.615 1.713
H -1.063 2.542 -2.385
H -2.797 2.575 -2.743
C 1.553 1.887 1.363
O 3.895 -0.440 -1.152
C 2.101 -2.038 -1.531
H 2.351 3.182 -0.143
C -1.868 2.031 -2.910
N -3.374 -1.835 0.687
H -3.678 -0.259 4.888
H 4.128 0.962 0.993
N 0.874 0.981 0.430
C -2.295 -1.046 0.599
H 3.053 -0.782 -3.001
C -3.521 -0.995 2.907
C 1.084 -0.998 -1.071
C -4.207 -0.946 4.234
N -1.816 -0.274 1.566
H 1.925 1.340 2.242
C -1.519 -1.008 -0.694
H 1.666 -2.682 -2.296
C 3.324 -1.334 -2.091
H -2.036 -1.635 -1.423
H -1.671 2.023 -3.978
H -4.861 -2.423 1.979
H 4.530 1.986 -0.382
C -3.982 -1.801 1.856
H 0.771 -0.387 -1.921
H 2.154 -0.689 0.767
O -2.705 -0.204 -3.073
H -5.237 -0.611 4.124
N -2.439 -0.241 2.742
H 4.106 -2.047 -2.344
O -0.058 -2.617 0.259
C 3.703 1.528 0.160
H 0.111 0.549 0.951
H 3.220 3.240 1.388
C -0.135 -1.637 -0.447
N -1.467 0.321 -1.247
C -2.057 0.611 -2.441
H -4.224 -1.933 4.695
C 2.724 2.572 0.683
H -0.832 0.988 -0.823
H 2.613 1.101 -1.638
H 2.384 -2.667 -0.687

Structure: CC(=O)N[C@@H](C(=O)[C@@H]1CCO[C@@H]2CCCN[C@H]21)c1ncc(C)nn1

47
C16H23N5O3
N -2.546 1.205 0.947
C 0.079 0.580 -1.014
H 3.473 3.557 -0.768
C -0.840 -0.477 1.179
C -0.468 -0.643 -0.322
H -6.763 0.833 2.008
H 3.530 2.416 -2.119
H 5.158 1.844 -0.301
C 1.125 -0.403 -3.102
O -0.676 -1.702 -0.863
C 0.599 -2.235 1.964
H 1.324 2.553 -1.643
C 0.703 -3.606 2.577
C 0.007 0.463 -2.538
H 1.152 -0.329 -4.188
C -4.776 0.740 1.217
C 1.522 0.851 -0.552
H -0.957 0.046 -2.834
C 3.267 2.527 -1.061
N -3.198 -1.002 1.542
N -3.812 1.613 0.934
H 0.077 1.460 -2.978
H 1.172 -4.270 1.854
H -0.231 0.319 1.604
C -2.288 -0.065 1.240
C -4.450 -0.584 1.532
H -6.195 2.315 1.213
H 1.350 -3.549 3.449
H -0.262 -4.012 2.869
H -5.219 -1.305 1.779
C 3.920 0.135 -0.783
C 2.482 -0.128 -1.226
O 2.399 0.018 -2.642
H -0.530 1.421 -0.663
H 4.559 -0.035 -1.650
H 0.963 -1.448 -2.825
H 1.598 0.676 0.523
H 4.195 -0.592 -0.020
H -1.457 -2.288 2.018
N -0.648 -1.701 1.901
N 1.840 2.256 -0.828
H 2.192 -1.151 -0.961
H -6.672 0.913 0.251
O 1.576 -1.619 1.566
C 4.108 1.557 -0.254
H 3.807 1.616 0.794
C -6.187 1.230 1.175

Structure: CC(=O)N[C@@H](C(=O)[C@@H]1CCO[C@H]2CCCN[C@H]21)c1ncc(C)nn1

32
C10H8F6N4O4
H 3.193 -0.274 3.008
H 0.419 0.747 -3.120
H 1.383 -0.379 -1.243
H 3.986 0.960 2.040
H 1.733 -2.311 0.131
C -0.331 1.138 -2.448
H -2.039 2.953 -4.367
C -0.381 0.796 -1.127
F -2.826 2.591 1.878
N -2.274 2.526 -2.179
C 2.457 -0.094 1.032
C 0.317 -3.827 0.401
C -1.429 1.391 -0.394
O -1.453 1.092 0.952
C -0.135 -1.532 -0.277
N -2.318 2.208 -0.876
H 2.373 1.275 2.714
O 3.074 -0.922 0.370
O -1.328 -1.676 -0.384
N 1.217 0.321 0.671
F -2.372 0.741 2.859
C -2.592 1.305 1.682
C 0.580 -0.190 -0.529
F -3.651 0.751 1.130
N 0.743 -2.525 0.068
F 1.396 -4.545 0.709
C -1.319 2.018 -2.924
H 0.658 0.852 1.316
O -1.290 2.362 -4.221
F -0.503 -3.842 1.448
F -0.310 -4.430 -0.602
C 3.022 0.518 2.282

Structure: CC(=O)N[C@@H](C(=O)NC(F)(F)F)c1cc(O)nnc1OC(F)(F)F

39
C11H17N5O4S2
C -0.869 -1.226 2.375
H 0.170 -5.874 -1.806
S 0.069 -4.035 -0.288
H -0.351 7.164 0.627
N -0.131 -0.114 2.076
H -1.083 -2.674 3.909
C -0.265 2.028 0.981
H -0.894 -4.054 -3.041
S 1.125 0.023 -0.284
H 1.686 -2.491 -2.560
O -1.470 -1.847 1.516
O 0.732 0.454 -1.595
C -0.331 5.047 0.828
N -0.407 4.745 -1.416
H 0.650 -4.279 -3.872
C -0.249 0.503 0.798
H -1.672 -1.063 4.333
C -0.357 4.136 -0.194
H -0.258 2.268 -1.044
H -1.156 0.158 0.297
H 0.173 -1.805 -3.137
N -0.347 2.742 -0.155
H -0.287 4.935 1.892
H 1.718 -5.009 -1.775
C -0.877 -1.612 3.829
O -0.228 2.509 2.101
H 1.579 -2.006 0.516
C -0.407 6.031 -1.149
H 0.159 0.509 2.816
H 0.067 -1.374 4.315
H -0.794 -1.919 -0.958
C 0.635 -4.891 -1.787
N 1.172 -1.584 -0.306
N -0.364 6.265 0.183
O 2.323 0.480 0.338
H -0.437 6.820 -1.879
C 0.601 -2.585 -2.510
C 0.189 -3.989 -2.928
C 0.186 -2.383 -1.048

Structure: CC(=O)N[C@@H](C(=O)Nc1c[nH]cn1)S(=O)(=O)N[C@H]1CCCS1